Relaxed molecules, computed positions (nm). Atoms in the order of the SMILES, hydrogens last

Positions:
C1 0.0499 0.1631 0.1588
Si2 -0.0555 0.1138 0.0135
C3 -0.1874 -0.0074 0.0659
C4 -0.1330 0.2632 -0.0668
C5 0.0557 0.0320 -0.1173
C6 0.1233 -0.0889 -0.0637
O7 0.2325 -0.0789 -0.0043
C8 0.0571 -0.2170 -0.0768
C9 0.1175 -0.3260 -0.0231
O10 0.2318 -0.3242 0.0399
Br11 0.0393 -0.4964 -0.0346
H12 0.1025 0.0769 0.2001
H13 -0.0113 0.2067 0.2379
H14 0.1249 0.2366 0.1298
H15 -0.2549 0.0388 0.1381
H16 -0.1440 -0.0959 0.1126
H17 -0.2473 -0.0402 -0.0192
H18 -0.0569 0.3338 -0.1005
H19 -0.1932 0.2349 -0.1532
H20 -0.1981 0.3155 0.0034
H21 -0.0061 0.0072 -0.2037
H22 0.1314 0.1050 -0.1462
H23 -0.0373 -0.2262 -0.1277
H24 0.2592 -0.2263 0.0369

Bonds of each atom but hydrogen, with their lengths:
C1: Si2 0.1861, H12 0.1091, H13 0.1091, H14 0.1089
Si2: C1 0.1861, C3 0.1866, C4 0.1865, C5 0.1902
C3: Si2 0.1866, H15 0.1091, H16 0.1091, H17 0.1091
C4: Si2 0.1865, H18 0.1091, H19 0.1090, H20 0.1091
C5: Si2 0.1902, C6 0.1485, H21 0.1091, H22 0.1091
C6: C5 0.1485, O7 0.1247, C8 0.1448
O7: C6 0.1247
C8: C6 0.1448, C9 0.1357, H23 0.1076
C9: C8 0.1357, O10 0.1305, Br11 0.1878
O10: C9 0.1305, H24 0.1017
Br11: C9 0.1878

Double bonds: C6=O7, C8=C9

C8=C9 E: C6 and Br11 on opposite sides

SMILES: C[Si](C)(C)CC(=O)/C=C(\O)Br


Positions:
C1 -0.1464 0.1511 -0.3084
C2 -0.2529 0.0864 -0.2614
C3 -0.3148 0.1061 -0.1260
N4 -0.2584 0.2170 -0.0510
C5 -0.1515 0.1966 0.0161
C6 -0.0723 0.0745 0.0260
C7 0.0376 0.0704 0.1034
C8 0.1278 -0.0432 0.1211
C9 0.2309 -0.0334 0.2149
C10 0.3190 -0.1388 0.2359
C11 0.3055 -0.2561 0.1626
C12 0.2036 -0.2670 0.0682
C13 0.1158 -0.1618 0.0475
H14 -0.0959 0.2267 -0.2501
H15 -0.1085 0.1302 -0.4074
H16 -0.3018 0.0121 -0.3234
H17 -0.3093 0.0117 -0.0705
H18 -0.4210 0.1270 -0.1398
H19 -0.1130 0.2817 0.0723
H20 -0.1022 -0.0116 -0.0322
H21 0.0632 0.1598 0.1595
H22 0.2416 0.0578 0.2721
H23 0.3979 -0.1294 0.3091
H24 0.3739 -0.3383 0.1783
H25 0.1931 -0.3577 0.0103
H26 0.0379 -0.1716 -0.0269

Bonds of each atom but hydrogen, with their lengths:
C1: C2 0.1332, H14 0.1080, H15 0.1080
C2: C1 0.1332, C3 0.1502, H16 0.1084
C3: C2 0.1502, N4 0.1453, H17 0.1096, H18 0.1091
N4: C3 0.1453, C5 0.1279
C5: N4 0.1279, C6 0.1459, H19 0.1090
C6: C5 0.1459, C7 0.1345, H20 0.1081
C7: C6 0.1345, C8 0.1461, H21 0.1086
C8: C7 0.1461, C9 0.1397, C13 0.1401
C9: C8 0.1397, C10 0.1390, H22 0.1082
C10: C9 0.1390, C11 0.1390, H23 0.1080
C11: C10 0.1390, C12 0.1393, H24 0.1081
C12: C11 0.1393, C13 0.1386, H25 0.1081
C13: C8 0.1401, C12 0.1386, H26 0.1082

Double bonds: C1=C2, N4=C5, C6=C7
Aromatic bonds: C8:C9, C8:C13, C9:C10, C10:C11, C11:C12, C12:C13

N4=C5 Z: C3 and C6 on the same side
C6=C7 E: C5 and C8 on opposite sides

SMILES: C=CC/N=C\C=C\c1ccccc1


Positions:
C1 0.1510 -0.2196 -0.1652
C2 0.2134 -0.1850 -0.0529
O3 0.1906 -0.0752 0.0251
C4 0.0823 0.0051 -0.0077
Cl5 0.1240 0.1119 -0.1501
C6 0.0542 0.0916 0.1101
C7 -0.0649 0.1331 0.1538
C8 -0.2021 0.1109 0.0973
N9 -0.2025 0.0612 -0.0399
H10 0.0740 -0.1602 -0.2116
H11 0.1809 -0.3114 -0.2132
H12 0.2929 -0.2441 -0.0101
H13 -0.0033 -0.0525 -0.0406
H14 0.1431 0.1210 0.1644
H15 -0.0643 0.1934 0.2439
H16 -0.2573 0.2049 0.1094
H17 -0.2534 0.0376 0.1600
H18 -0.2977 0.0474 -0.0711
H19 -0.1608 0.1297 -0.1017

Bonds of each atom but hydrogen, with their lengths:
C1: C2 0.1330, H10 0.1078, H11 0.1078
C2: C1 0.1330, O3 0.1366, H12 0.1079
O3: C2 0.1366, C4 0.1388
C4: O3 0.1388, Cl5 0.1828, C6 0.1488, H13 0.1083
Cl5: C4 0.1828
C6: C4 0.1488, C7 0.1335, H14 0.1082
C7: C6 0.1335, C8 0.1500, H15 0.1084
C8: C7 0.1500, N9 0.1459, H16 0.1097, H17 0.1093
N9: C8 0.1459, H18 0.1011, H19 0.1012

Double bonds: C1=C2, C6=C7

C4 [C@H]: H13, Cl5, C6 anticlockwise seen from O3
C6=C7 Z: C4 and C8 on the same side

SMILES: C=CO[C@H](Cl)/C=C\CN


Positions:
C1 0.1056 -0.0825 0.1792
C2 -0.0324 -0.0253 0.1991
O3 -0.1088 -0.0695 0.2822
C4 -0.0727 0.0870 0.1074
Si5 -0.1500 0.0245 -0.0512
O6 -0.0456 -0.0676 -0.1398
C7 0.0320 -0.0167 -0.2447
S8 0.1562 0.1061 -0.1950
H9 0.1805 -0.0049 0.1957
H10 0.1217 -0.1650 0.2477
H11 0.1161 -0.1165 0.0761
H12 -0.1485 0.1474 0.1575
H13 0.0126 0.1495 0.0808
H14 -0.2640 -0.0622 -0.0187
H15 -0.1917 0.1401 -0.1332
H16 -0.0297 0.0354 -0.3181
H17 0.0820 -0.1001 -0.2930
H18 0.2369 0.0200 -0.1317

Bonds of each atom but hydrogen, with their lengths:
C1: C2 0.1507, H9 0.1091, H10 0.1084, H11 0.1091
C2: C1 0.1507, O3 0.1212, C4 0.1505
O3: C2 0.1212
C4: C2 0.1505, Si5 0.1872, H12 0.1091, H13 0.1090
Si5: C4 0.1872, O6 0.1650, H14 0.1469, H15 0.1477
O6: Si5 0.1650, C7 0.1401
C7: O6 0.1401, S8 0.1816, H16 0.1091, H17 0.1086
S8: C7 0.1816, H18 0.1339

Double bond: C2=O3

SMILES: CC(=O)C[SiH2]OCS